# Reaction enthalpies from bond strengths (computed, gas phase, 298.15 K, bond dissociation enthalpies in kJ/mol, from a machine-learned potential, ±1.9 kJ/mol)

C1=CC2CCC1C2 + Cl -> ClC1C2C=CC1CC2 + [H][H]: ΔH 48 kJ/mol
  broken: C-H in C1=CC2CCC1C2 438, Cl-H in Cl 431
  formed: C-Cl in ClC1C2C=CC1CC2 386, H-H in [H][H] 435